Reaction enthalpies from bond strengths, calculated (gas phase, 298.15 K, bond dissociation enthalpies in kcal/mol, from a machine-learned potential, ±0.6 kcal/mol)

CC(=S)CCl + methane, C → CC(=S)C(C)Cl + hydrogen, [H][H]
Broken: C-H in CC(=S)CCl 78.7, C-H in methane, C 104.7
Formed: C-C in CC(=S)C(C)Cl 70.0, H-H in hydrogen, [H][H] 104.1
ΔH = 183.4 - 174.1 = 9.3 kcal/mol

C#CCCc1cccc(C(C)(C)C)c1 + chlorine, ClCl → C#CCC(Cl)c1cccc(C(C)(C)C)c1 + hydrogen chloride, Cl
Broken: C-H in C#CCCc1cccc(C(C)(C)C)c1 89.0, Cl-Cl in chlorine, ClCl 57.8
Formed: C-Cl in C#CCC(Cl)c1cccc(C(C)(C)C)c1 73.1, H-Cl in hydrogen chloride, Cl 103.0
ΔH = 146.8 - 176.1 = -29.3 kcal/mol

CC(=O)Oc1cnc(C(F)(F)F)nc1 + hydrogen bromide, Br → FC(F)(F)c1ncc(Br)cn1 + acetic acid, CC(=O)O
Broken: C-O in CC(=O)Oc1cnc(C(F)(F)F)nc1 100.3, Br-H in hydrogen bromide, Br 87.2
Formed: C-Br in FC(F)(F)c1ncc(Br)cn1 82.1, O-H in acetic acid, CC(=O)O 109.3
ΔH = 187.5 - 191.4 = -3.9 kcal/mol